**Proton affinities, computed (isolated molecules, 298.15 K, from a machine-learned potential, ±1.8 kJ/mol)**

C=NCC(C)(C)C:

ion formed        atom  proton affinity (kJ/mol)
C=[NH+]CC(C)(C)C  N     923

C=NCC(F)(F)F:

ion formed        atom  proton affinity (kJ/mol)
C=[NH+]CC(F)(F)F  N     856